# Electron affinities of radicals (calculated, gas phase, 298.15 K, ±0.02 eV)

radical         anion            electron affinity (eV)
CCN(C)C=CC[NH]  CCN(C)C=CC[NH-]  0.751